# Calculated bonds broken and formed (isolated molecules, 298.15 K, bond dissociation enthalpies in kJ/mol, machine-learned potential, ±2 kJ/mol)

CN1CCC(Cl)CC1=O + F (hydrogen fluoride) -> O=C1CC(Cl)CCN1F + C (methane); broken N-C in CN1CCC(Cl)CC1=O 388, F-H in F (hydrogen fluoride) 570; formed N-F in O=C1CC(Cl)CCN1F 300, C-H in C (methane) 438; ΔH 958 - 738 = 220 kJ/mol

CCCSC[N+](=O)[O-] + N (ammonia) -> NCCSC[N+](=O)[O-] + C (methane); broken C-C in CCCSC[N+](=O)[O-] 370, N-H in N (ammonia) 449; formed C-N in NCCSC[N+](=O)[O-] 359, C-H in C (methane) 438; ΔH 819 - 797 = 22 kJ/mol